## Bond dissociation enthalpy by substituent, computed (gas phase, 298.15 K, ±0.4 kcal/mol)

| substituent | molecule | product | bond dissociation enthalpy (kcal/mol) |
| --- | --- | --- | --- |
| H | C[Si](C)(C)CO[SiH3] | [CH2][Si](C)(C)C + [O][SiH3] | 90.1 |
| phenoxy | C[Si](C)(C)CO[SiH2]Oc1ccccc1 | [CH2][Si](C)(C)C + [O][SiH2]Oc1ccccc1 | 91.4 |
| bromo | C[Si](C)(C)CO[SiH2]Br | [CH2][Si](C)(C)C + [O][SiH2]Br | 92.2 |
| isopropenyl | C=C(C)[SiH2]OC[Si](C)(C)C | C=C(C)[SiH2][O] + [CH2][Si](C)(C)C | 90.0 |
| 4-methoxyphenyl | COc1ccc([SiH2]OC[Si](C)(C)C)cc1 | COc1ccc([SiH2][O])cc1 + [CH2][Si](C)(C)C | 90.4 |
| propynyl | CC#C[SiH2]OC[Si](C)(C)C | CC#C[SiH2][O] + [CH2][Si](C)(C)C | 90.6 |